## Geometry (computed, gas phase, Å, at the energy minimum)

### O=S(=O)(N[C@@H]1CCCC[C@@H]2CCN[C@H]21)c1ccc2c(c1)CC2, C17H24N2O2S

46
O=S(=O)(N[C@@H]1CCCC[C@@H]2CCN[C@H]21)c1ccc2c(c1)CC2
H 2.301 -4.076 -1.670
C -1.509 -3.195 -0.099
C 2.187 0.658 1.857
H -1.886 2.083 2.201
H -0.604 4.314 2.854
H 0.665 2.483 3.518
H 0.050 -5.943 -0.810
C 0.837 1.395 1.691
H 1.133 -5.061 0.285
H 1.216 -4.959 -2.761
H 1.710 3.243 2.341
H -2.806 -1.477 -0.300
C 0.672 1.535 0.164
S -1.797 0.122 -2.406
C -1.669 2.950 1.569
C 0.526 -4.984 -0.616
H 1.054 2.512 -0.157
C -1.264 -1.442 -1.772
H -1.158 0.470 0.177
H -2.501 3.640 1.714
N -0.780 1.220 -1.758
H 1.072 -0.384 -0.366
O -1.546 0.126 -3.810
C 2.715 0.509 0.421
H 2.876 1.211 2.496
C -1.668 2.555 0.092
C 0.761 2.712 2.454
H -0.041 4.283 1.206
C -0.399 -3.782 -0.676
C -1.935 -1.993 -0.677
H 3.335 1.367 0.153
H 0.330 -1.601 -3.224
C -0.381 3.643 2.024
H -2.678 2.299 -0.229
C -0.771 1.384 -0.292
C 0.258 -3.229 -1.772
H -2.041 -3.620 0.740
N 1.537 0.519 -0.450
H 0.154 1.096 -2.136
C -0.145 -2.048 -2.362
H 3.303 -0.392 0.260
C 1.267 -4.360 -1.855
H 2.039 -0.324 2.308
H 0.036 0.741 2.045
H -1.360 3.417 -0.506
O -3.094 0.379 -1.867

Rotational constants (GHz): 0.374, 0.206, 0.161

### O=S(=O)(N[C@@H]1CCCC[C@H]2CCN[C@@H]21)c1ccc2c(c1)CC2, C17H24N2O2S

46
O=S(=O)(N[C@@H]1CCCC[C@H]2CCN[C@@H]21)c1ccc2c(c1)CC2
H 0.000 -0.363 0.601
C 2.599 -0.111 1.803
C 1.991 3.701 3.333
H 1.017 4.185 3.318
O 2.894 1.327 -1.711
N -1.632 1.191 -1.115
H 2.789 -1.137 1.523
H 0.502 -2.354 -1.605
H -2.756 2.294 -2.524
H -1.266 -3.753 -2.218
C -2.150 1.391 -2.480
H -1.172 -1.149 -2.819
H -3.045 -0.045 -3.881
C -2.770 -2.258 -1.883
N 0.805 0.143 -1.281
H -3.889 0.122 -2.334
C -2.029 -0.958 -2.165
H -2.266 1.601 -0.447
H -2.541 -4.243 -1.124
C -0.106 -0.657 -0.452
H -1.310 1.516 -3.167
C 2.185 2.650 4.487
C 0.187 -2.153 -0.579
H -3.548 -2.047 -1.142
C -1.894 -3.406 -1.392
H -1.553 -2.674 0.623
H 0.406 1.076 -1.384
H 1.318 2.521 5.132
C 2.334 1.609 3.393
C -1.531 -0.269 -0.881
C -2.905 0.114 -2.813
H 3.069 2.809 5.102
H -3.288 -2.578 -2.791
H 2.770 4.458 3.278
C 2.186 2.187 1.037
O 2.965 -1.032 -0.920
H 1.052 -2.381 0.041
H 2.068 2.884 0.218
C 2.154 2.537 2.371
H -2.197 -0.549 -0.060
C -0.975 -3.082 -0.213
C 2.565 0.268 3.149
H 2.719 -0.462 3.932
H -0.554 -4.022 0.147
C 2.412 0.827 0.786
S 2.388 0.273 -0.893

Rotational constants (GHz): 0.432, 0.160, 0.155

### O=S(=O)(NC1CCCCCC1)[C@@H]1CC(O)(O)CCCO1, C13H25NO5S

45
O=S(=O)(NC1CCCCCC1)[C@@H]1CC(O)(O)CCCO1
H 1.725 -0.687 -1.247
C -0.208 4.490 1.598
C -0.846 2.094 2.167
H -1.595 3.012 -0.279
C 0.316 -1.832 -0.143
H -0.161 -1.756 -2.773
C 0.004 3.308 2.532
H 0.354 -3.733 -3.902
H -0.991 -3.143 0.882
H 0.770 -1.452 0.776
H -1.167 -4.939 -0.653
C -0.274 1.221 1.062
H -1.366 -3.505 -1.627
H -1.852 2.432 1.921
H 0.372 5.326 1.995
C 1.368 -1.720 -1.248
H -0.932 1.453 3.046
H 1.234 4.106 0.034
H 0.629 -3.780 0.664
H 2.221 -2.347 -0.978
H -0.281 3.071 4.428
O -1.681 -0.855 1.827
C 0.157 4.248 0.141
S -1.509 -0.044 0.662
H 1.449 -1.520 -3.386
H -0.721 -0.423 -1.339
O -2.611 0.634 0.052
O 0.115 1.833 -0.136
H -0.108 5.141 -0.428
H 1.880 3.610 2.851
H -1.259 4.773 1.678
C -0.180 -3.242 0.161
O -0.373 3.794 3.801
C -0.637 -4.068 -1.038
C -0.528 3.055 -0.502
O 1.343 2.868 2.558
H 0.267 -5.491 -2.387
H 1.373 -4.760 -1.258
N -0.829 -0.962 -0.491
H 1.990 -3.806 -3.297
C 0.525 -4.543 -1.913
H 0.599 0.687 1.434
H -0.419 3.106 -1.583
C 0.963 -3.568 -3.011
C 0.873 -2.085 -2.651

Rotational constants (GHz): 0.686, 0.159, 0.150

### O=S(=O)(NC1CCCCCC1)c1cncs1, C10H16N2O2S2

32
O=S(=O)(NC1CCCCCC1)c1cncs1
H -3.555 -2.862 2.542
H 1.023 1.130 -2.598
N -1.028 -0.094 -1.798
H -1.864 0.474 -1.819
H -0.818 1.861 0.362
H 0.016 -3.036 0.391
C 2.162 1.808 -0.915
C -2.875 -2.730 1.715
H 1.390 2.932 0.773
O -2.503 -1.742 -2.822
C -1.841 -2.252 -0.395
S -1.361 -1.669 -1.974
H 2.860 0.978 -1.055
H -1.482 0.269 0.650
N -1.619 -3.077 1.754
H 2.307 1.053 2.430
H 3.095 2.555 0.848
O -0.137 -2.335 -2.263
H 0.268 -0.421 2.024
C -0.551 0.806 0.462
C 0.035 0.343 -0.878
H 0.195 2.335 -1.626
H 0.678 -0.529 -0.736
H -0.021 1.239 2.482
H 2.337 0.058 1.001
C -1.025 -2.805 0.550
C 0.834 1.447 -1.572
C 2.123 2.143 0.575
S -3.426 -2.063 0.228
H 2.580 2.654 -1.464
C 0.360 0.609 1.675
C 1.841 0.922 1.453

Rotational constants (GHz): 0.683, 0.326, 0.256

### O=S(=O)(NC1CCCCCCC1)[C@@H]1CCCCS1, C13H25NO2S2

43
O=S(=O)(NC1CCCCCCC1)[C@@H]1CCCCS1
C -0.187 -0.669 -3.469
C 2.146 1.263 -3.291
C -0.257 1.399 3.301
H 0.551 0.211 -5.288
H -1.126 -0.993 -3.920
H 1.818 2.036 -3.988
H -0.547 -1.598 3.704
H 0.992 -1.470 -5.069
C 0.406 -1.075 3.773
C -0.440 0.637 -2.729
H 0.116 -1.424 -2.741
C 0.884 -0.520 -4.545
H 0.984 -1.620 4.521
O -1.917 1.727 -0.889
H -0.302 -2.310 1.323
C 0.204 0.349 4.306
H 2.961 -0.017 -4.796
H -2.387 1.202 3.498
H -1.860 2.078 2.074
H -1.887 -1.462 -0.529
C -1.643 1.207 2.697
C -0.730 -0.282 0.803
S -1.786 0.472 -1.560
H 2.598 -0.831 -3.276
H -1.981 -0.928 2.443
H -0.187 0.648 0.636
H 1.759 -0.273 2.280
H 0.917 -1.529 0.329
H 1.829 -2.003 2.456
O -2.879 -0.099 -2.286
H -0.247 2.368 3.804
H -2.784 0.103 1.284
C 1.137 -1.160 2.425
N -1.271 -0.661 -0.515
H 1.157 0.688 4.720
H 3.109 1.567 -2.884
S 1.028 1.259 -1.867
C 0.262 -1.380 1.190
H -0.498 0.318 5.143
H -0.805 1.408 -3.414
C 2.233 -0.085 -3.986
C -1.851 -0.036 1.828
H 0.482 1.485 2.500

Rotational constants (GHz): 0.583, 0.214, 0.188

### O=S(=O)(NC1CCCCCCC1)c1cnccn1, C12H19N3O2S

37
O=S(=O)(NC1CCCCCCC1)c1cnccn1
O 2.273 -2.023 -1.224
C -0.303 -0.064 -1.815
H 2.099 -3.955 0.424
H 0.259 -0.840 -2.337
C -0.895 2.466 -2.067
C 1.568 -3.309 3.560
H -0.081 -1.159 -0.019
C -2.714 2.012 -0.277
N 1.994 -1.259 2.429
H -0.337 0.477 1.625
C -0.080 1.257 -2.541
H -2.712 1.309 -2.322
H -0.428 2.925 -1.195
N 1.567 0.121 -0.222
O 3.893 -0.608 0.034
H -0.224 1.813 0.506
C 1.991 -3.388 1.338
H -2.972 3.019 -2.122
C 2.144 -2.006 1.339
C -2.137 0.805 0.465
H 0.983 1.504 -2.514
H -0.324 1.079 -3.591
H -3.802 1.969 -0.183
S 2.584 -1.133 -0.154
C 1.706 -1.923 3.546
H -2.467 -0.120 -0.015
H 1.825 0.823 0.460
H 1.337 -3.830 4.478
C -0.609 0.798 0.617
C 0.118 -0.133 -0.352
N 1.702 -4.049 2.461
H -2.581 0.797 1.460
H -1.353 -0.355 -1.878
C -2.373 2.182 -1.758
H -2.399 2.917 0.251
H 1.579 -1.340 4.448
H -0.835 3.219 -2.854

Rotational constants (GHz): 0.694, 0.235, 0.199